**Bond lengths and angles, calculated (gas phase, atoms numbered as in the SMILES, hydrogens last)**

O=C(C1CC1)[C@H](c1cnnnc1)[C@H](O)[C@]12CCS[C@H]1CCN2:

| bond | length (Å) |
| --- | --- |
| O1=C2 | 1.221 |
| C2-C3 | 1.477 |
| C3-C4 | 1.518 |
| C4-C5 | 1.481 |
| C2-C6 | 1.523 |
| C6-C7 | 1.508 |
| C7:C8 | 1.383 |
| C8:N9 | 1.335 |
| N9:N10 | 1.322 |
| N10:N11 | 1.323 |
| N11:C12 | 1.335 |
| C6-C13 | 1.542 |
| C13-O14 | 1.409 |
| C13-C15 | 1.549 |
| C15-C16 | 1.529 |
| C16-C17 | 1.518 |
| C17-S18 | 1.812 |
| S18-C19 | 1.829 |
| C19-C20 | 1.529 |
| C20-C21 | 1.519 |
| C21-N22 | 1.469 |
| C5-C3 | 1.518 |
| C12:C7 | 1.387 |
| C19-C15 | 1.548 |
| N22-C15 | 1.478 |

| angle | value (degrees) |
| --- | --- |
| O1-C2-C3 | 121.4 |
| O1-C2-C6 | 122.6 |
| C3-C2-C6 | 116.0 |
| C2-C3-C4 | 116.6 |
| C2-C3-C5 | 116.7 |
| C4-C3-C5 | 58.4 |
| C3-C4-C5 | 60.8 |
| C4-C5-C3 | 60.8 |
| C2-C6-C7 | 107.2 |
| C2-C6-C13 | 115.7 |
| C7-C6-C13 | 110.7 |
| C6-C7-C8 | 122.3 |
| C6-C7-C12 | 123.7 |
| C8-C7-C12 | 114.0 |

O=C(C1CC1)[C@H](c1cnnnc1)[C@@H](O)[C@]12CCS[C@@H]1CCN2:

| bond | length (Å) |
| --- | --- |
| O1=C2 | 1.215 |
| C2-C3 | 1.481 |
| C3-C4 | 1.512 |
| C4-C5 | 1.484 |
| C2-C6 | 1.533 |
| C6-C7 | 1.504 |
| C7:C8 | 1.388 |
| C8:N9 | 1.337 |
| N9:N10 | 1.322 |
| N10:N11 | 1.322 |
| N11:C12 | 1.334 |
| C6-C13 | 1.537 |
| C13-O14 | 1.416 |
| C13-C15 | 1.560 |
| C15-C16 | 1.525 |
| C16-C17 | 1.554 |
| C17-S18 | 1.851 |
| S18-C19 | 1.799 |
| C19-C20 | 1.515 |
| C20-C21 | 1.566 |
| C21-N22 | 1.490 |
| C5-C3 | 1.521 |
| C12:C7 | 1.386 |
| C19-C15 | 1.534 |
| N22-C15 | 1.468 |

| angle | value (degrees) |
| --- | --- |
| O1-C2-C3 | 121.4 |
| O1-C2-C6 | 118.3 |
| C3-C2-C6 | 120.3 |
| C2-C3-C4 | 116.7 |
| C2-C3-C5 | 115.8 |
| C4-C3-C5 | 58.6 |
| C3-C4-C5 | 61.0 |
| C4-C5-C3 | 60.4 |
| C2-C6-C7 | 112.6 |
| C2-C6-C13 | 112.0 |
| C7-C6-C13 | 114.0 |
| C6-C7-C8 | 126.4 |
| C6-C7-C12 | 120.0 |
| C8-C7-C12 | 113.6 |

C(Oc1nnns1)c1nnon1:

| bond | length (Å) |
| --- | --- |
| C1-O2 | 1.439 |
| O2-C3 | 1.325 |
| C3:N4 | 1.305 |
| N4:N5 | 1.358 |
| N5:N6 | 1.272 |
| N6:S7 | 1.696 |
| C1-C8 | 1.481 |
| C8:N9 | 1.381 |
| N9:N10 | 1.252 |
| N10:O11 | 1.400 |
| O11:N12 | 1.348 |
| S7:C3 | 1.705 |
| N12:C8 | 1.298 |

| angle | value (degrees) |
| --- | --- |
| O2-C1-C8 | 106.4 |
| C1-O2-C3 | 114.1 |
| O2-C3-N4 | 124.7 |
| O2-C3-S7 | 122.3 |
| N4-C3-S7 | 113.0 |
| C3-N4-N5 | 110.4 |
| N4-N5-N6 | 116.5 |
| N5-N6-S7 | 111.3 |
| N6-S7-C3 | 88.9 |
| C1-C8-N9 | 123.9 |
| C1-C8-N12 | 124.5 |
| N9-C8-N12 | 111.5 |
| C8-N9-N10 | 107.4 |
| N9-N10-O11 | 107.9 |